Computed isomers (isolated molecules, 298.15 K)

C10H15F3S (±3 kJ/mol):

{"isomer": "FC(F)(F)[C@@H]1CCC[C@@H]2SCCC[C@H]21", "enthalpy_above_the_lowest_of_these_kj_per_mol": 0}
{"isomer": "FC(F)(F)[C@@H]1CCC[C@@H]2CCSC[C@H]21", "enthalpy_above_the_lowest_of_these_kj_per_mol": 1}
{"isomer": "FC(F)(F)[C@@H]1C[C@H]2CC[C@H](S)C[C@@H]2C1", "enthalpy_above_the_lowest_of_these_kj_per_mol": 2}
{"isomer": "C=C[C@@H](S/C=C/C(F)(F)F)C(C)(C)C", "enthalpy_above_the_lowest_of_these_kj_per_mol": 159}

C10H17F2NS (±1 kJ/mol):

{"isomer": "CC[C@@H]1[C@@H]2CC[C@@H]2S[C@@H]1NCC(F)F", "enthalpy_above_the_lowest_of_these_kj_per_mol": 0}
{"isomer": "CC[C@@H]1[C@H]2CC[C@@H]2S[C@H]1NCC(F)F", "enthalpy_above_the_lowest_of_these_kj_per_mol": 68}
{"isomer": "CC[C@@H]1[C@H]2CC[C@@H]2S[C@@H]1NCC(F)F", "enthalpy_above_the_lowest_of_these_kj_per_mol": 73}
{"isomer": "CC[C@@H]1[C@@H]2CC[C@H]2S[C@H]1NCC(F)F", "enthalpy_above_the_lowest_of_these_kj_per_mol": 80}

C10H11FO3S (±1 kJ/mol):

{"isomer": "C[S@@](=O)CC(=O)[C@H](O)c1ccc(F)cc1", "enthalpy_above_the_lowest_of_these_kj_per_mol": 0}
{"isomer": "C[S@@](=O)CC(=O)[C@@H](O)c1ccc(F)cc1", "enthalpy_above_the_lowest_of_these_kj_per_mol": 4}

C14H15ClO (±3 kJ/mol):

{"isomer": "CC(=O)C[C@@H]1CCC=C1c1ccc(Cl)cc1", "enthalpy_above_the_lowest_of_these_kj_per_mol": 0}
{"isomer": "C=C[C@@H](C=O)C[C@H](C=C)c1ccc(Cl)cc1", "enthalpy_above_the_lowest_of_these_kj_per_mol": 122}
{"isomer": "COC/C=C/C=C/C=C/c1ccc(Cl)cc1", "enthalpy_above_the_lowest_of_these_kj_per_mol": 156}